## Conformers of C#C[C@H]1CC[C@@](N)([C@H](CS)c2nncnc2S(N)(=O)=O)NCN1 (calculated, gas phase, atoms numbered as in the SMILES, hydrogens last, machine-learned potential, ±0.4 kJ/mol)

{"conformer": "1", "shape": "C5-C6-N7-H30 -56°; C5-C6-C8-C9 50°; C6-C8-C9-S10 81°; C8-C9-S10-H35 -63°; C6-C8-C11-N12 81°; hydrogen bond N7-H···O20 2.16 Å", "relative_energy_kj_per_mol": 0.0}
{"conformer": "2", "shape": "C5-C6-N7-H30 -31°; C5-C6-C8-C9 -172°; C6-C8-C9-S10 -81°; C8-C9-S10-H35 63°; C6-C8-C11-N12 46°; hydrogen bond N21-H···N12 2.08 Å", "relative_energy_kj_per_mol": 3.7}
{"conformer": "3", "shape": "C5-C6-N7-H30 -61°; C5-C6-C8-C9 165°; C6-C8-C9-S10 53°; C8-C9-S10-H35 -78°; C6-C8-C11-N12 66°", "relative_energy_kj_per_mol": 7.2}
{"conformer": "4", "shape": "C5-C6-N7-H30 57°; C5-C6-C8-C9 169°; C6-C8-C9-S10 165°; C8-C9-S10-H35 174°; C6-C8-C11-N12 66°; hydrogen bond N21-H···N12 2.23 Å", "relative_energy_kj_per_mol": 10.5}
{"conformer": "5", "shape": "C5-C6-N7-H30 -53°; C5-C6-C8-C9 43°; C6-C8-C9-S10 74°; C8-C9-S10-H35 68°; C6-C8-C11-N12 75°", "relative_energy_kj_per_mol": 13.7}